# Calculated bond lengths and angles of C=C(CO/C=C\[S@](C)=O)CC(C)=O (isolated molecules, atoms numbered as in the SMILES, hydrogens last)

bond	length (Å)
C1=C2	1.333
C2-C3	1.503
C3-O4	1.435
O4-C5	1.341
C5=C6	1.338
C6-S7	1.767
S7-C8	1.794
S7=O9	1.492
C2-C10	1.499
C10-C11	1.515
C11-C12	1.501
C11=O13	1.215

angle	value (degrees)
C1-C2-C3	120.0
C1-C2-C10	122.4
C3-C2-C10	117.7
C2-C3-O4	110.1
C3-O4-C5	116.6
O4-C5-C6	121.7
C5-C6-S7	119.2
C6-S7-C8	95.7
C6-S7-O9	107.4
C8-S7-O9	106.1
C2-C10-C11	115.4
C10-C11-C12	115.3
C10-C11-O13	122.2
C12-C11-O13	122.4